Conformers (computed, isolated molecules, atoms numbered as in the SMILES, hydrogens last, machine-learned potential, ±0.1 kcal/mol)

**C=C(C)C(=O)CC(F)F**

| conformer | shape | relative energy (kcal/mol) |
| --- | --- | --- |
| 1 | C1-C2-C4-O5 176°; C2-C4-C6-C7 -167°; C4-C6-C7-F8 -171° | 0.00 |
| 2 | C1-C2-C4-O5 169°; C2-C4-C6-C7 105°; C4-C6-C7-F8 175° | 0.56 |
| 3 | C1-C2-C4-O5 0°; C2-C4-C6-C7 -167°; C4-C6-C7-F8 -170° | 2.12 |
| 4 | C1-C2-C4-O5 -177°; C2-C4-C6-C7 86°; C4-C6-C7-F8 48° | 2.46 |
| 5 | C1-C2-C4-O5 11°; C2-C4-C6-C7 -112°; C4-C6-C7-F8 67° | 2.46 |

**C=C(C)C(=O)CCN**

| conformer | shape | relative energy (kcal/mol) |
| --- | --- | --- |
| 1 | C1-C2-C4-O5 179°; C2-C4-C6-C7 179°; C4-C6-C7-N8 -68°; C6-C7-N8-H18 -169° | 0.00 |
| 2 | C1-C2-C4-O5 180°; C2-C4-C6-C7 178°; C4-C6-C7-N8 -177°; C6-C7-N8-H18 174° | 1.60 |
| 3 | C1-C2-C4-O5 167°; C2-C4-C6-C7 103°; C4-C6-C7-N8 -71°; C6-C7-N8-H18 68° | 1.97 |
| 4 | C1-C2-C4-O5 180°; C2-C4-C6-C7 -180°; C4-C6-C7-N8 180°; C6-C7-N8-H18 -59° | 2.14 |
| 5 | C1-C2-C4-O5 179°; C2-C4-C6-C7 85°; C4-C6-C7-N8 -179°; C6-C7-N8-H18 177° | 2.27 |

**C=C(C)C(=O)CCl**

| conformer | shape | relative energy (kcal/mol) |
| --- | --- | --- |
| 1 | C1-C2-C4-O5 -175°; C2-C4-C6-Cl7 71° | 0.00 |
| 2 | C1-C2-C4-O5 180°; C2-C4-C6-Cl7 -180° | 0.68 |
| 3 | C1-C2-C4-O5 18°; C2-C4-C6-Cl7 68° | 1.70 |

**C=C(C)C(=O)CSC**

| conformer | shape | relative energy (kcal/mol) |
| --- | --- | --- |
| 1 | C1-C2-C4-O5 -178°; C2-C4-C6-S7 -83°; C4-C6-S7-C8 -68° | 0.00 |
| 2 | C1-C2-C4-O5 7°; C2-C4-C6-S7 77°; C4-C6-S7-C8 66° | 0.95 |
| 3 | C1-C2-C4-O5 177°; C2-C4-C6-S7 -175°; C4-C6-S7-C8 -68° | 1.68 |
| 4 | C1-C2-C4-O5 -178°; C2-C4-C6-S7 70°; C4-C6-S7-C8 160° | 2.12 |
| 5 | C1-C2-C4-O5 -180°; C2-C4-C6-S7 -180°; C4-C6-S7-C8 -180° | 2.44 |